**Geometry, computed (isolated molecules, Å, at the energy minimum)**

**C#CC(=C)Oc1ccc(C)cc1C(F)(F)C(=O)Oc1nc[nH]n1, C15H11F2N3O3**

34
C15H11F2N3O3
H 1.89 -0.21 -4.89
H 2.63 1.16 -4.08
H 0.98 -5.41 0.96
C 0.49 -3.25 1.47
C 2.47 0.09 -4.02
C 2.40 -0.88 -1.69
O -0.37 -1.15 0.73
H -0.15 0.51 -3.40
C 0.18 -1.89 1.76
N -2.22 3.50 1.44
C 0.76 -4.40 1.19
O -3.11 0.41 0.69
C -1.76 0.00 -1.29
C -1.47 2.93 3.44
N -2.17 3.84 2.74
C 0.38 -0.92 -0.39
C 0.29 -1.32 2.96
H 0.02 -0.29 3.09
C -2.16 0.68 0.04
H -1.29 3.00 4.50
C 0.38 0.02 -2.60
H 2.27 -1.67 0.31
C -0.30 -0.30 -1.44
H 0.63 -1.91 3.80
F -2.49 -1.13 -1.39
O -1.28 1.69 0.30
F -2.18 0.83 -2.28
C 1.73 -1.20 -0.50
H 3.44 -0.41 -4.06
N -1.03 1.98 2.64
H 3.45 -1.12 -1.78
C -1.53 2.38 1.45
C 1.74 -0.27 -2.75
H -2.62 4.67 3.06

Rotational constants (GHz): 0.341, 0.211, 0.171

**C#CC(=C)c1cc(/N=C\c2cccnn2)c(NC(N)=O)cc1O, C16H13N5O2**

36
C16H13N5O2
C 1.47 4.05 -0.56
C 2.18 -3.33 -1.49
C 1.32 -2.63 -0.72
C 1.77 1.13 -1.25
C -0.49 -3.94 0.70
H 0.53 3.16 1.05
H -1.92 0.48 -0.45
C 0.35 -3.36 0.05
H 2.80 0.04 -3.07
C -2.41 -0.23 0.20
N -3.58 -1.99 1.97
N 0.98 2.99 0.17
N -2.78 -1.04 2.43
H 1.78 6.01 -0.36
H 2.11 -4.40 -1.52
C -1.33 0.82 2.25
C 1.85 -0.24 -1.45
H 1.24 5.29 1.07
H 0.15 -1.30 1.24
C -2.19 -0.20 1.58
O 2.51 -0.71 -2.55
C 0.60 -0.62 0.53
H -3.49 -1.29 -1.32
H -1.22 -4.45 1.29
H 2.93 -2.83 -2.08
N 1.27 5.26 0.07
C -3.81 -2.07 0.67
C 0.46 0.74 0.74
H -4.48 -2.87 0.37
C -3.26 -1.19 -0.27
C 1.28 -1.16 -0.56
H 2.23 1.82 -1.94
N -0.21 1.29 1.86
O 1.97 3.96 -1.66
H -1.73 1.20 3.18
C 1.09 1.63 -0.14

Rotational constants (GHz): 0.351, 0.206, 0.144

**C#C/C(=C/C=C/c1cncs1)NC(=O)C/N=C\[C@H]1CCCSC1, C17H19N3OS2**

42
C17H19N3OS2
H 1.71 0.64 -2.84
C 1.42 2.07 3.97
H 2.48 -2.45 -5.33
S -4.49 -0.54 1.55
S 1.40 -0.33 -5.58
H -0.08 -1.53 -1.59
N -6.42 -1.20 3.11
O 1.97 2.85 1.25
H 3.90 -0.08 -4.02
C 1.38 -0.41 -2.81
H -3.12 0.36 4.92
C -1.97 0.62 3.18
H 2.47 0.96 -0.57
N 0.56 0.02 -0.49
C -3.09 0.25 3.85
H 3.09 2.96 5.22
H -0.89 1.39 4.90
C -4.28 -0.30 3.24
C 0.53 -0.68 -4.04
C 2.31 2.53 4.65
C 0.57 -0.65 -1.57
H -6.69 -1.50 1.05
C -6.07 -1.17 1.86
C 1.42 1.19 -0.38
H 0.19 -1.72 -4.05
N 0.57 1.14 1.89
H -0.36 -0.04 -4.05
C 3.53 -1.11 -4.00
H 2.30 -2.35 -2.74
C 2.82 -1.41 -5.31
C -0.82 1.19 3.84
C 1.36 1.83 1.01
H 1.12 1.97 -1.09
H -1.94 0.51 2.10
H 3.19 -1.11 -1.87
C 0.35 1.48 3.23
H -5.55 -0.67 4.96
H 4.39 -1.77 -3.90
H 0.09 0.35 1.49
C 2.62 -1.31 -2.78
H 3.48 -1.25 -6.16
C -5.41 -0.71 3.89

Rotational constants (GHz): 0.241, 0.090, 0.068